One bond to hydrogen stretched or pressed, calculated positions (Å) and forces (eV/Å, ±0.009). Atoms in the order of the SMILES, hydrogens last

molecule,bond,relaxed length (Å),length (Å),"force on H, away from its neighbour (eV/Å)",energy above the relaxed shape (eV)
C=CS[C@H](O)C=C,C6–H13,1.083,1.299,-4.164,0.551
C=CCOC=C,C1–H7,1.079,0.993,3.945,0.157

## C=CS[C@H](O)C=C

15
positions, forces
C -2.314 -0.381 1.711 0.016 0.003 -0.017
C -1.314 -0.191 0.850 -0.007 0.015 0.002
S -1.098 1.289 -0.063 -0.014 -0.014 -0.015
C 0.364 0.832 -1.061 0.005 0.243 0.096
O 0.111 -0.244 -1.925 0.014 -0.015 0.003
C 1.540 0.515 -0.198 1.129 2.680 2.257
C 2.172 -0.657 -0.197 0.105 0.191 0.186
H -2.394 -1.315 2.245 -0.003 -0.011 0.013
H -3.061 0.376 1.901 -0.006 0.006 -0.001
H -0.570 -0.954 0.662 0.004 -0.008 0.002
H 0.559 1.756 -1.616 -0.003 -0.026 0.012
H -0.721 -0.065 -2.373 0.026 -0.005 0.028
H 1.914 1.478 0.590 -1.221 -3.074 -2.530
H 3.014 -0.824 0.458 -0.009 -0.018 -0.023
H 1.863 -1.457 -0.853 -0.036 0.031 -0.016

## C=CCOC=C

14
positions, forces
C 0.114 -2.114 -1.416 -2.409 -2.294 1.792
C -0.534 -1.717 -0.325 -0.095 -0.086 0.057
C -0.405 -0.372 0.309 0.004 -0.043 0.014
O 0.509 0.418 -0.422 -0.001 -0.008 -0.017
C 0.717 1.667 0.053 0.033 -0.010 -0.023
C 0.165 2.237 1.125 -0.034 0.000 0.035
H 0.747 -1.510 -1.886 2.515 2.392 -1.875
H -0.037 -3.106 -1.815 -0.036 -0.014 0.044
H -1.222 -2.389 0.176 0.017 0.033 0.002
H -0.058 -0.475 1.344 -0.008 0.006 -0.015
H -1.380 0.125 0.341 -0.001 0.005 0.002
H 1.428 2.190 -0.569 -0.001 0.006 -0.002
H -0.546 1.741 1.765 0.015 0.012 -0.011
H 0.446 3.250 1.364 -0.001 0.002 0.001